Conformers, calculated (gas phase, atoms numbered as in the SMILES, hydrogens last, ±0.004 eV)

**CNc1coc(NC(C)C)n1**

conformer: shape | energy above the lowest (eV)
1: C1-N2-C3-C4 -16°; O5-C6-N7-C8 -164°; C6-N7-C8-C9 -167° | 0.000
2: C1-N2-C3-C4 -17°; O5-C6-N7-C8 30°; C6-N7-C8-C9 -173° | 0.040
3: C1-N2-C3-C4 17°; O5-C6-N7-C8 22°; C6-N7-C8-C9 -85° | 0.067
4: C1-N2-C3-C4 -17°; O5-C6-N7-C8 -164°; C6-N7-C8-C9 56° | 0.072
5: C1-N2-C3-C4 -143°; O5-C6-N7-C8 -165°; C6-N7-C8-C9 -167° | 0.082

**CC(C)(CNC(=O)c1cnc2scnc2c1)c1cnccn1**

1: C1-C2-C4-N5 177°; C2-C4-N5-C6 -102°; C4-N5-C6-O7 -1°; N5-C6-C8-C9 -165°; C1-C2-C17-C18 -58°; hydrogen bond N5-H···N22 2.25 Å | 0.000
2: C1-C2-C4-N5 170°; C2-C4-N5-C6 -111°; C4-N5-C6-O7 -12°; N5-C6-C8-C9 -24°; C1-C2-C17-C18 -7°; hydrogen bond N5-H···N22 2.13 Å | 0.020
3: C1-C2-C4-N5 -49°; C2-C4-N5-C6 108°; C4-N5-C6-O7 7°; N5-C6-C8-C9 -15°; C1-C2-C17-C18 -111°; hydrogen bond N5-H···N22 2.14 Å | 0.021
4: C1-C2-C4-N5 175°; C2-C4-N5-C6 -166°; C4-N5-C6-O7 4°; N5-C6-C8-C9 -19°; C1-C2-C17-C18 4°; hydrogen bond N5-H···N22 2.06 Å | 0.034
5: C1-C2-C4-N5 -70°; C2-C4-N5-C6 99°; C4-N5-C6-O7 1°; N5-C6-C8-C9 22°; C1-C2-C17-C18 -17° | 0.038

**C#CCCOC(=O)OCC**

1: C2-C3-C4-O5 175°; C3-C4-O5-C6 82°; C4-O5-C6-O7 0°; O5-C6-O8-C9 -179°; C6-O8-C9-C10 -180° | 0.000
2: C2-C3-C4-O5 175°; C3-C4-O5-C6 81°; C4-O5-C6-O7 2°; O5-C6-O8-C9 -178°; C6-O8-C9-C10 83° | 0.002
3: C2-C3-C4-O5 -180°; C3-C4-O5-C6 180°; C4-O5-C6-O7 0°; O5-C6-O8-C9 180°; C6-O8-C9-C10 -180° | 0.011
4: C2-C3-C4-O5 -180°; C3-C4-O5-C6 -180°; C4-O5-C6-O7 1°; O5-C6-O8-C9 -178°; C6-O8-C9-C10 83° | 0.013
5: C2-C3-C4-O5 61°; C3-C4-O5-C6 80°; C4-O5-C6-O7 1°; O5-C6-O8-C9 -178°; C6-O8-C9-C10 82° | 0.026